Enthalpies of isomers, computed (isolated molecules, 298.15 K)

C6H13NOS (±0.008 eV)

| isomer | enthalpy above the lowest of these (eV) |
| --- | --- |
| CSCO/C=C/N(C)C | 0.000 |
| CSCO/C=C\N(C)C | 0.038 |

C12H20F3NO2S (±0.013 eV)

| isomer | enthalpy above the lowest of these (eV) |
| --- | --- |
| NC[C@@H]1CCC[C@H]2CCC[C@@]21S(=O)(=O)CC(F)(F)F | 0.180 |
| NC[C@@H]1CCC[C@@H]2CCC[C@@]21S(=O)(=O)CC(F)(F)F | 0.000 |
| NC[C@@H]1CCC[C@@H]2CCC[C@]21S(=O)(=O)CC(F)(F)F | 0.058 |
| NC[C@@H]1CCC[C@H]2CCC[C@]21S(=O)(=O)CC(F)(F)F | 0.023 |

C15H19NO (±0.012 eV)

| isomer | enthalpy above the lowest of these (eV) |
| --- | --- |
| O=C(N[C@@H]1CC[C@H]2CCC[C@@H]21)c1ccccc1 | 0.395 |
| O=C(N[C@@H]1CC[C@H]2CCC[C@H]21)c1ccccc1 | 0.000 |
| O=C(N[C@@H]1CC[C@@H]2CCC[C@H]21)c1ccccc1 | 0.389 |
| O=C(N[C@@H]1CC[C@@H]2CCC[C@@H]21)c1ccccc1 | 0.027 |

C8H16OSi (±0.02 eV)

| isomer | enthalpy above the lowest of these (eV) |
| --- | --- |
| C[Si](C)(C)[C@@H]1CC[C@H]1C=O | 0.000 |
| C[Si](C)(C)[C@@H]1C=C(CO)C1 | 0.603 |
| CC(=O)C[C@@H]1CC[C@H]([SiH3])C1 | 0.198 |

C9H10F6O (±0.011 eV)

| isomer | enthalpy above the lowest of these (eV) |
| --- | --- |
| C=C[C@@H](C[C@H](C=C)C(F)(F)F)OC(F)(F)F | 0.033 |
| C=C[C@H](C[C@H](C=C)C(F)(F)F)OC(F)(F)F | 0.000 |

C6H11NO3S (±0.009 eV)

| isomer | enthalpy above the lowest of these (eV) |
| --- | --- |
| CO/C(CS)=N\CCC(=O)O | 0.169 |
| CO/C(CS)=N/CCC(=O)O | 0.000 |